## Geometry, computed (isolated molecules, Å, at the energy minimum)

### CCCSc1snc(F)c1S[P@](C)CBr, C8H12BrFNPS3

27
CCCSc1snc(F)c1S[P@](C)CBr C8H12BrFNPS3
C 0.0936 1.7911 1.1946
H -0.4171 3.4162 -0.1442
Br -3.3724 -0.8965 1.3206
H -0.6262 -4.2975 0.0146
S 3.0106 1.0543 -1.2736
N 3.6728 -0.4538 -1.3893
H 1.2993 3.0483 -0.1016
F 2.9971 -2.5738 -1.7744
C 0.3668 2.6290 2.4361
H -0.2790 3.5069 2.4673
H 1.4012 2.9729 2.4541
H -3.0214 -1.4773 -1.0781
H -2.1072 -3.7242 0.8025
C 1.3895 0.5542 -1.5311
S 0.0350 1.6480 -1.5966
H -0.9300 1.4115 1.2117
H 0.1893 2.0505 3.3406
H -2.0232 -3.8109 -0.9696
H -2.1689 0.0346 -0.6556
C -2.3771 -0.9863 -0.3534
C -1.4566 -3.5993 -0.0631
C 0.3050 2.6015 -0.0725
C 2.7145 -1.2914 -1.6353
P -0.7997 -1.8870 -0.0379
H 0.7496 0.9185 1.1799
S -0.0223 -1.8298 -2.0175
C 1.3767 -0.8098 -1.7282

Rotational constants (GHz): 0.409, 0.207, 0.157

### CCC[Si](C)(C)[C@]1(C)CC[C@H](NC(C)(C)C)SC1, C15H33NSSi

51
CCC[Si](C)(C)[C@]1(C)CC[C@H](NC(C)(C)C)SC1 C15H33NSSi
H -0.8317 -0.0593 2.7295
H 0.6302 1.4164 -5.8636
C 1.0539 0.5130 -0.2712
C 1.1025 2.4652 3.7055
H -2.3836 0.2990 -0.6331
H 0.8408 0.6523 -3.4228
H -1.5995 1.4922 -1.6648
H -2.0541 -2.7484 -1.5024
C -0.7341 0.1238 -4.7945
H 1.1063 0.1050 5.1574
H 1.5595 1.0055 -1.1038
H -1.4313 2.8045 4.7233
C 0.2149 -0.2198 -3.6429
N -0.0346 0.5611 2.6502
C -0.0700 -1.5811 0.5533
C 0.1590 0.6439 5.1355
C 0.6142 -0.9068 -0.6521
Si -0.6490 -0.7733 -2.0694
H -2.1752 1.4237 3.9155
H 2.2942 -1.2750 -1.9871
H 2.5688 -1.8211 -0.3424
H -0.3199 -2.6119 0.2898
H -1.3700 -0.7369 -5.0180
H 1.8045 -0.3375 3.2158
H -0.6504 -0.0791 5.2515
C -0.0118 1.4351 3.8349
C 0.7630 -1.6066 1.8382
H -0.6797 0.7898 -6.8653
S 2.2239 0.5939 1.1104
H 0.1418 1.3134 5.9960
H 0.1944 1.1207 0.0159
H 0.1928 -2.1170 2.6213
H 2.0873 1.9993 3.7140
C -1.9810 0.4705 -1.6327
H -0.7065 -3.2207 -2.5389
H -2.1072 -2.4035 -3.2270
H -1.0204 -1.0778 0.7585
C 1.8130 -1.7371 -1.1234
C 0.0078 0.5422 -6.0569
H 1.0043 3.0194 2.7739
H -1.4070 0.9278 -4.4872
H -1.4874 2.7376 2.9518
H 1.6763 -2.1797 1.6814
H 0.9031 -1.0078 -3.9658
H -2.8108 0.4043 -2.3383
H 0.6617 -0.2589 -6.4028
C -1.3590 2.1468 3.8573
C -1.4492 -2.4424 -2.3570
H 1.0514 3.1608 4.5435
C 1.1488 -0.2209 2.3482
H 1.5048 -2.7447 -1.4096

Rotational constants (GHz): 0.641, 0.161, 0.159

### CCC[Si](C)(C)[C@]1(OCC)SC[C@](S)(OC(F)(F)F)C[C@H]1F, C13H24F4O2S2Si

46
CCC[Si](C)(C)[C@]1(OCC)SC[C@](S)(OC(F)(F)F)C[C@H]1F C13H24F4O2S2Si
C -3.2877 -0.9153 0.1578
O 0.0777 -1.4679 0.7052
H 1.3806 -3.2427 2.1081
H 4.8452 3.2190 0.0586
H 1.8067 -4.2946 0.7513
C -2.4082 -0.2908 1.2390
H 2.6243 2.8462 1.1524
F -0.5641 1.0177 1.8198
H -2.0455 -2.5871 -0.2942
C 3.3133 2.0110 1.0107
F -5.3977 1.5908 -1.1153
H 0.7091 -2.6912 -0.8297
H 2.8647 0.7059 -2.5118
C 1.0213 -2.3858 0.1730
C -0.2282 -0.3462 -0.1029
H 1.4231 3.1126 -1.3165
C -1.2178 0.4872 0.7025
C 1.0830 -3.5651 1.1123
C 2.5189 0.7154 0.8046
H 0.2579 2.9245 -0.0063
H 0.1099 -4.0481 1.1823
O -3.9802 0.0357 -0.6789
H 3.7237 2.4778 -1.0745
H 1.2916 0.0878 -3.0139
H -3.1122 -2.1019 -1.6251
C 0.6346 2.4696 -0.9225
S -4.4669 -2.0197 1.0102
H -1.5368 1.3283 0.0943
H -5.0402 -2.4653 -0.1144
H -0.1738 2.4512 -1.6554
H 2.0022 -1.9086 0.0922
C 2.0230 0.0825 -2.2048
H -2.0266 -1.1026 1.8571
H -2.9974 0.3673 1.8760
H 3.8900 1.9331 1.9343
C -4.5846 1.1270 -0.1804
S -1.1300 -0.8204 -1.6246
F -3.7165 2.1042 0.1170
H 1.9528 0.4799 1.7086
H 2.3882 -0.9383 -2.0929
H 4.9595 1.4960 -0.2970
F -5.2939 0.9025 0.9219
H 3.2205 -0.1118 0.6554
C -2.4673 -1.7379 -0.8265
C 4.2626 2.3203 -0.1392
Si 1.2912 0.7473 -0.6178

Rotational constants (GHz): 0.362, 0.146, 0.126

### CCC[Si](C)(C)[C@]1(OCC)SC[C@](S)(OC(F)(F)F)C[C@@H]1F, C13H24F4O2S2Si

46
CCC[Si](C)(C)[C@]1(OCC)SC[C@](S)(OC(F)(F)F)C[C@@H]1F C13H24F4O2S2Si
H 1.2763 2.2409 -5.2008
H 3.4982 0.0397 -1.4460
H -4.1471 -2.0565 2.1825
F -5.1547 -2.5725 -0.7962
C 2.0770 2.4480 0.2491
H 2.4774 2.3647 1.2592
C 0.5205 1.0518 -2.0084
C -2.6915 -1.2106 0.4997
S -4.1030 -0.8594 1.5857
H -1.7926 -3.0306 1.2721
C -1.5887 -1.9643 1.2515
H 1.2871 -0.9453 4.5641
H 2.2582 0.9754 -3.2960
H 3.4432 -0.5515 0.2094
C 1.9289 -0.2883 2.6235
C -1.1558 0.7346 0.9300
H 1.8663 0.7230 4.5159
H 0.1213 0.0863 -2.3362
H 2.8771 2.8109 -0.3985
H -1.5237 0.7206 1.9571
C 1.4048 1.6333 -3.1173
C 2.8404 -0.3757 -0.6799
H 2.6983 0.3530 2.1850
Si 1.4283 0.8186 -0.3855
H 3.0203 -0.6148 4.4399
C 0.2217 0.0532 0.9307
H 1.8173 2.5924 -2.7942
O 0.6382 0.1982 2.2859
H -0.3364 1.7121 -1.8520
H 2.4824 -1.3404 -1.0422
F -3.7623 -3.7591 0.3257
C 0.6396 1.8271 -4.4196
F -1.0017 2.0829 0.5966
H 2.0569 -1.2987 2.2267
H 1.2829 3.1928 0.2671
H -0.2015 2.5054 -4.2744
C -3.8805 -2.9501 -0.7387
H 0.2415 0.8769 -4.7761
H -1.5300 -1.6020 2.2765
C 2.0313 -0.2809 4.1292
F -3.6243 -3.6652 -1.8231
S 0.0179 -1.7112 0.4717
H -1.7414 -0.0266 -0.9933
O -3.0282 -1.9144 -0.7214
H -3.0092 0.8378 -0.1223
C -2.1803 0.1386 -0.0127

Rotational constants (GHz): 0.295, 0.149, 0.123